Molecules relaxed and distorted, calculated positions (Å). Atoms in the order of the SMILES, hydrogens last

CS(=O)(=O)[C@H]1NC(=O)NC1=O:

0.158 eV higher:
C1: at (2.309, -0.891, -0.054)
S2: at (0.708, -1.002, 0.665)
O3: at (0.307, -2.376, 0.737)
O4: at (0.648, -0.171, 1.828)
C5: at (-0.375, -0.253, -0.587)
N6: at (-1.733, -0.356, -0.145)
C7: at (-2.223, 0.860, 0.281)
O8: at (-3.259, 1.088, 0.838)
N9: at (-1.270, 1.811, -0.114)
C10: at (-0.142, 1.255, -0.643)
O11: at (0.845, 1.810, -1.055)
H12: at (2.520, 0.153, -0.268)
H13: at (2.337, -1.501, -0.952)
H14: at (2.993, -1.284, 0.696)
H15: at (-0.156, -0.784, -1.637)
H16: at (-2.098, -1.201, 0.264)
H17: at (-1.392, 2.795, 0.054)

Relaxed:
C1: at (2.309, -0.891, -0.054)
S2: at (0.708, -1.002, 0.665)
O3: at (0.307, -2.376, 0.737)
O4: at (0.648, -0.171, 1.828)
C5: at (-0.375, -0.253, -0.587)
N6: at (-1.733, -0.356, -0.145)
C7: at (-2.223, 0.860, 0.281)
O8: at (-3.259, 1.088, 0.838)
N9: at (-1.270, 1.811, -0.114)
C10: at (-0.142, 1.255, -0.643)
O11: at (0.845, 1.810, -1.055)
H12: at (2.520, 0.153, -0.268)
H13: at (2.337, -1.501, -0.952)
H14: at (2.993, -1.284, 0.696)
H15: at (-0.175, -0.736, -1.542)
H16: at (-2.098, -1.201, 0.264)
H17: at (-1.392, 2.795, 0.054)

O=C1N[C@H]([SiH3])[C@H]1CCl:

Relaxed:
O1: at (0.256, 2.758, 0.787)
C2: at (-0.044, 1.633, 0.487)
N3: at (-1.189, 0.902, 0.615)
C4: at (-0.649, -0.337, 0.018)
Si5: at (-0.574, -1.817, 1.177)
C6: at (0.681, 0.448, -0.188)
C7: at (1.084, 0.702, -1.614)
Cl8: at (1.597, -0.823, -2.394)
H9: at (-2.064, 1.115, 1.066)
H10: at (-1.125, -0.582, -0.935)
H11: at (0.058, -2.959, 0.492)
H12: at (-1.941, -2.181, 1.600)
H13: at (0.218, -1.423, 2.359)
H14: at (1.522, 0.082, 0.399)
H15: at (0.253, 1.091, -2.197)
H16: at (1.920, 1.392, -1.672)

0.249 eV higher:
O1: at (0.216, 2.762, 0.771)
C2: at (-0.008, 1.630, 0.508)
N3: at (-1.215, 0.909, 0.598)
C4: at (-0.642, -0.328, 0.009)
Si5: at (-0.598, -1.819, 1.166)
C6: at (0.685, 0.467, -0.210)
C7: at (1.102, 0.670, -1.641)
Cl8: at (1.595, -0.820, -2.398)
H9: at (-2.060, 1.163, 1.068)
H10: at (-1.147, -0.543, -0.944)
H11: at (0.030, -2.912, 0.516)
H12: at (-1.945, -2.161, 1.601)
H13: at (0.202, -1.429, 2.339)
H14: at (1.514, 0.120, 0.410)
H15: at (0.293, 1.072, -2.168)
H16: at (1.970, 1.377, -1.681)

C=C/C=C(/C=O)C(=O)C(N)=O:

Relaxed:
C1: at (0.886, -2.988, -1.573)
C2: at (0.369, -2.002, -0.824)
C3: at (0.563, -0.621, -1.198)
C4: at (0.130, 0.488, -0.552)
C5: at (0.482, 1.813, -1.145)
O6: at (1.236, 1.925, -2.084)
C7: at (-0.683, 0.418, 0.678)
O8: at (-1.468, -0.474, 0.935)
C9: at (-0.464, 1.531, 1.718)
N10: at (-1.371, 1.501, 2.710)
O11: at (0.458, 2.318, 1.617)
H12: at (0.756, -4.025, -1.307)
H13: at (1.448, -2.767, -2.472)
H14: at (-0.204, -2.229, 0.062)
H15: at (1.156, -0.436, -2.089)
H16: at (-0.008, 2.691, -0.710)
H17: at (-2.020, 0.735, 2.745)
H18: at (-1.264, 2.123, 3.488)

0.301 eV higher:
C1: at (0.886, -2.988, -1.573)
C2: at (0.369, -2.002, -0.824)
C3: at (0.563, -0.621, -1.198)
C4: at (0.130, 0.488, -0.552)
C5: at (0.482, 1.813, -1.145)
O6: at (1.236, 1.925, -2.084)
C7: at (-0.683, 0.418, 0.678)
O8: at (-1.468, -0.474, 0.935)
C9: at (-0.464, 1.531, 1.718)
N10: at (-1.364, 1.550, 2.773)
O11: at (0.458, 2.318, 1.617)
H12: at (0.756, -4.025, -1.307)
H13: at (1.448, -2.767, -2.472)
H14: at (-0.204, -2.229, 0.062)
H15: at (1.156, -0.436, -2.089)
H16: at (-0.008, 2.691, -0.710)
H17: at (-2.020, 0.735, 2.745)
H18: at (-1.264, 2.123, 3.488)

CONC(=S)NC(F)F:

0.284 eV higher:
C1: at (0.751, -1.686, -1.674)
O2: at (0.838, -1.397, -0.277)
N3: at (1.394, -0.119, -0.116)
C4: at (0.622, 0.804, 0.549)
S5: at (1.323, 2.173, 1.148)
N6: at (-0.713, 0.412, 0.553)
C7: at (-1.672, 1.300, 1.179)
F8: at (-2.032, 0.798, 2.384)
F9: at (-2.790, 1.273, 0.416)
H10: at (0.123, -0.952, -2.178)
H11: at (1.742, -1.694, -2.123)
H12: at (0.306, -2.675, -1.738)
H13: at (2.346, -0.165, 0.217)
H14: at (-0.943, -0.461, 0.338)
H15: at (-1.313, 2.315, 1.300)

Relaxed:
C1: at (0.751, -1.686, -1.674)
O2: at (0.838, -1.397, -0.277)
N3: at (1.394, -0.119, -0.116)
C4: at (0.622, 0.804, 0.549)
S5: at (1.323, 2.173, 1.148)
N6: at (-0.693, 0.489, 0.572)
C7: at (-1.672, 1.300, 1.179)
F8: at (-2.032, 0.798, 2.384)
F9: at (-2.790, 1.273, 0.416)
H10: at (0.123, -0.952, -2.178)
H11: at (1.742, -1.694, -2.123)
H12: at (0.306, -2.675, -1.738)
H13: at (2.346, -0.165, 0.217)
H14: at (-0.943, -0.461, 0.338)
H15: at (-1.313, 2.315, 1.300)

CO/C=N/OC(=O)CC(=O)OC:

4.748 eV higher:
C1: at (2.456, 1.133, 0.614)
O2: at (2.688, 0.794, -0.567)
C3: at (1.689, 0.698, -1.386)
N4: at (0.482, 0.839, -0.949)
O5: at (-0.418, 0.344, -2.058)
C6: at (-1.668, 0.484, -1.582)
O7: at (-2.720, 0.146, -2.435)
C8: at (-1.885, 0.666, -0.100)
C9: at (-1.175, -0.189, 0.857)
O10: at (-0.804, 0.104, 1.815)
O11: at (-1.205, -1.407, 0.219)
C12: at (-0.690, -2.535, 1.113)
H13: at (3.384, 1.247, 1.092)
H14: at (1.774, 0.335, 1.041)
H15: at (1.913, 2.055, 0.769)
H16: at (1.819, 0.448, -2.520)
H17: at (-1.630, 1.718, 0.067)
H18: at (-3.090, 0.744, 0.047)
H19: at (-0.677, -3.410, 0.504)
H20: at (-1.203, -2.418, 2.022)
H21: at (0.417, -1.950, 1.334)

Relaxed:
C1: at (2.481, 1.138, 0.662)
O2: at (2.751, 0.856, -0.717)
C3: at (1.681, 0.668, -1.476)
N4: at (0.502, 0.739, -0.997)
O5: at (-0.425, 0.489, -2.041)
C6: at (-1.715, 0.471, -1.597)
O7: at (-2.579, 0.260, -2.395)
C8: at (-1.949, 0.761, -0.133)
C9: at (-1.267, -0.197, 0.810)
O10: at (-0.858, 0.087, 1.905)
O11: at (-1.223, -1.431, 0.289)
C12: at (-0.598, -2.411, 1.124)
H13: at (3.452, 1.248, 1.128)
H14: at (1.920, 0.322, 1.115)
H15: at (1.900, 2.053, 0.750)
H16: at (1.901, 0.454, -2.514)
H17: at (-1.609, 1.762, 0.118)
H18: at (-3.025, 0.696, 0.019)
H19: at (-0.630, -3.335, 0.560)
H20: at (-1.139, -2.510, 2.061)
H21: at (0.430, -2.123, 1.333)

O=C(O)CC#CC1CCC1:

Relaxed:
O1: at (1.441, 0.155, -2.822)
C2: at (1.016, -0.938, -3.068)
O3: at (1.256, -1.579, -4.232)
C4: at (0.158, -1.804, -2.172)
C5: at (-0.151, -1.186, -0.892)
C6: at (-0.408, -0.673, 0.169)
C7: at (-0.680, -0.002, 1.428)
C8: at (0.511, 0.580, 2.235)
C9: at (-0.395, 1.768, 2.619)
C10: at (-1.275, 1.430, 1.397)
H11: at (1.806, -0.984, -4.758)
H12: at (0.683, -2.751, -2.036)
H13: at (-0.752, -2.041, -2.726)
H14: at (-1.285, -0.640, 2.073)
H15: at (1.305, 0.888, 1.557)
H16: at (0.927, -0.038, 3.027)
H17: at (-0.924, 1.578, 3.552)
H18: at (0.056, 2.756, 2.658)
H19: at (-0.936, 1.955, 0.505)
H20: at (-2.354, 1.525, 1.488)

0.262 eV higher:
O1: at (1.455, 0.162, -2.805)
C2: at (1.011, -0.943, -3.046)
O3: at (1.235, -1.559, -4.231)
C4: at (0.157, -1.826, -2.172)
C5: at (-0.143, -1.177, -0.864)
C6: at (-0.394, -0.651, 0.206)
C7: at (-0.661, -0.011, 1.450)
C8: at (0.517, 0.580, 2.216)
C9: at (-0.388, 1.780, 2.633)
C10: at (-1.259, 1.401, 1.404)
H11: at (1.860, -0.971, -4.738)
H12: at (0.723, -2.775, -2.047)
H13: at (-0.738, -2.061, -2.730)
H14: at (-1.278, -0.595, 2.064)
H15: at (1.343, 0.903, 1.556)
H16: at (0.961, -0.020, 3.019)
H17: at (-0.923, 1.628, 3.542)
H18: at (0.032, 2.745, 2.654)
H19: at (-0.919, 1.954, 0.466)
H20: at (-2.331, 1.507, 1.481)